## Electron affinities of radicals, calculated (isolated molecules, 298.15 K, from a machine-learned potential, ±0.02 eV)

radical: anion | electron affinity (eV)
- [CH2]C(=O)OCCC(F)F: [CH2-]C(=O)OCCC(F)F | 2.086
- [C]#CCC1CCN1: [C-]#CCC1CCN1 | 3.082
- C#CCC1CC[N]1: C#CCC1CC[N-]1 | 0.896
- CC(=O)[N]CC(=O)F: CC(=O)[N-]CC(=O)F | 3.198